Computed isomers (isolated molecules, 298.15 K)

**C15H31N2PS2 (±4 kJ/mol)**

isomer: relative enthalpy (kJ/mol)
CC(C)[C@]1(S)C[C@H](C[C@@H]2CCCNC2)N[C@H](P(C)C)S1: 0.0
CN(C)[C@H]1CCCC[C@H](SCC[P@](C)[C@H]2CNCS2)C1: 78.2

**C13H16O2 (±1 kJ/mol)**

OC[C@H]1CCC=C[C@@H]1Oc1ccccc1: 0.0
OC[C@H]1CCC=C[C@H]1Oc1ccccc1: 2.6

**C7H10F3N5O2 (±1.1 kJ/mol)**

CO[C@H](NN/C=N\O)c1ccnn1C(F)(F)F: 0.0
CO[C@H](NN/C=N/O)c1ccnn1C(F)(F)F: 11.8

**C7H8O5 (±2 kJ/mol)**

CC(=O)OCC(=C=O)CC(=O)O: 0.0
COC(=O)CC(=C=O)C(=O)OC: 38.0

**C6H11F2OP (±0.8 kJ/mol)**

CP(C)/C=C(\O)CC(F)F: 0.0
CP(C)/C=C(/O)CC(F)F: 10.2

**C4H8FN (±0.7 kJ/mol)**

CC/C=N/CF: 0.0
CC/C=N\CF: 21.2

**C7H12ClNO (±1.9 kJ/mol)**

CC(=O)N1CCC(Cl)CC1: 0.0
CC(=O)C1CCN(Cl)CC1: 153.8
Cl[C@H]1CN(C2CC2)CCO1: 197.6
ClN1CCO[C@H](C2CC2)C1: 286.7

**C11H11ClO (±1 kJ/mol)**

O[C@H]1C[C@H]1/C=C/c1ccc(Cl)cc1: 0.0
O[C@H]1C[C@@H]1/C=C/c1ccc(Cl)cc1: 0.0
O[C@H]1C[C@@H]1/C=C\c1ccc(Cl)cc1: 6.5
O[C@H]1C[C@H]1/C=C\c1ccc(Cl)cc1: 7.5